Computed geometry and vibrations (gas phase, Å, at the energy minimum):

CC(C)(C)[C@H]1C[C@H]1c1ccccc1, C13H18:

Vibrational wavenumbers, cm⁻¹: 46, 62, 69, 170, 190, 235, 250, 263, 290, 292, 335, 369, 393, 415, 420, 468, 485, 535, 622, 630, 693, 713, 737, 785, 846, 862, 865, 931, 938, 947, 952, 960, 990, 999, 1005, 1014, 1018, 1048, 1056, 1069, 1078, 1107, 1128, 1151, 1171, 1198, 1199, 1238, 1251, 1258, 1315, 1327, 1351, 1397, 1400, 1402, 1416, 1435, 1480, 1486, 1490, 1491, 1501, 1510, 1515, 1525, 1537, 1627, 1653, 3022, 3024, 3035, 3096, 3098, 3101, 3104, 3110, 3120, 3134, 3138, 3144, 3170, 3179, 3188, 3195, 3206, 3230
Zero-point energy: 7.495 eV
Entropy at 298.15 K (vibrations below 60 cm^-1 counted as 60): 459.8 J/(mol K)
Rotational constants (GHz): 1.487, 0.530, 0.491

31
CC(C)(C)[C@H]1C[C@H]1c1ccccc1
H -3.1043 -0.8885 0.2270
C -1.0525 -1.0646 0.9033
C -0.0641 -0.1976 1.6709
H -0.4365 -0.7324 -1.1663
H -0.4366 -2.8849 1.9110
C 2.1208 1.0206 -2.4725
H 1.2800 2.1664 -4.0831
C 1.4191 -0.4327 1.6817
H -0.5075 3.1430 -2.6729
C 1.2070 1.9015 -3.0378
C -2.3452 -0.2711 0.7101
C -1.3401 -2.2890 1.7754
H -1.7016 -1.9927 2.7613
H 0.9772 1.7155 1.7622
C 0.1076 2.1018 -0.9031
C 1.0063 1.1986 -0.3291
H 1.8023 -1.1517 0.9720
H -0.4721 0.0858 2.6358
C -0.5618 -1.5497 -0.4597
H -1.2983 -2.2413 -0.8720
H 2.9134 0.6009 -3.0765
C 0.8780 0.8523 1.1147
H 0.3844 -2.0863 -0.3839
H -2.0993 -2.9201 1.3111
H -0.6758 2.5285 -0.2896
H -2.7426 0.0644 1.6695
C 2.0227 0.6777 -1.1273
H 1.9490 -0.4026 2.6219
C 0.2020 2.4482 -2.2449
H -2.1726 0.6050 0.0849
H 2.7411 -0.0049 -0.6943

CC(C)(C)[C@H]1C[C@H]1c1cccs1, C11H16S:

Vibrational wavenumbers, cm⁻¹: 52, 64, 78, 154, 196, 237, 247, 258, 290, 293, 337, 370, 392, 411, 478, 491, 534, 568, 635, 674, 702, 713, 762, 844, 846, 865, 869, 911, 916, 945, 951, 959, 992, 1011, 1050, 1059, 1070, 1077, 1097, 1121, 1148, 1195, 1238, 1248, 1253, 1259, 1322, 1360, 1397, 1400, 1405, 1413, 1434, 1481, 1486, 1490, 1492, 1501, 1510, 1514, 1526, 1578, 3022, 3026, 3035, 3097, 3099, 3102, 3105, 3114, 3124, 3133, 3143, 3147, 3206, 3222, 3231, 3255
Zero-point energy: 6.586 eV
Entropy at 298.15 K (vibrations below 60 cm^-1 counted as 60): 455.1 J/(mol K)
Rotational constants (GHz): 1.532, 0.557, 0.510

28
CC(C)(C)[C@H]1C[C@H]1c1cccs1
C -0.2304 1.5549 -0.6585
C 1.4984 0.2318 -2.0145
C 0.2472 -0.9662 1.3079
H 0.2159 -1.9749 1.7230
H -3.1794 -0.6202 1.3623
C 2.8991 -0.0041 -2.0622
C -1.2490 0.7694 0.1458
H -2.0124 -0.1189 2.5906
H -0.6704 2.1610 -1.4403
H -2.1710 -1.8278 2.1659
H -0.6246 -1.5476 -1.2248
H 3.3826 -0.6415 -2.7863
H -2.3602 -1.4324 -0.9051
H 0.4897 -0.2843 2.1231
H 0.1658 1.7926 1.5036
C -0.5857 1.9720 0.7477
C -1.1116 -0.6462 0.6878
H 1.0522 -0.9298 0.5771
H 0.7878 -0.2021 -2.7023
S 2.5071 1.5860 -0.1086
C 3.5726 0.6642 -1.0792
C 1.1258 1.0663 -0.9943
C -1.3875 -1.6285 -0.4509
H -1.1588 2.8763 0.8849
C -2.1843 -0.8127 1.7668
H -1.3885 -2.6546 -0.0799
H 4.6303 0.6641 -0.8790
H -2.2607 0.9533 -0.2005

CC(C)[C@H]1C[C@H]1Br, C6H11Br:

Vibrational wavenumbers, cm⁻¹: 77, 113, 194, 230, 245, 278, 332, 351, 466, 515, 602, 759, 834, 901, 931, 941, 977, 993, 1021, 1064, 1102, 1130, 1161, 1196, 1208, 1243, 1298, 1319, 1354, 1403, 1420, 1432, 1488, 1494, 1498, 1511, 1518, 3028, 3030, 3045, 3100, 3105, 3114, 3118, 3130, 3140, 3209, 3233
Zero-point energy: 4.268 eV
Entropy at 298.15 K (vibrations below 60 cm^-1 counted as 60): 379.9 J/(mol K)
Rotational constants (GHz): 3.044, 1.011, 0.857

18
CC(C)[C@H]1C[C@H]1Br
H 1.7563 0.0299 2.0868
H 0.1115 0.6332 2.2867
H 0.3916 -1.0897 2.0113
H -0.2460 -0.5949 -2.2757
H -2.4060 -1.5774 -0.2895
H 1.0842 1.6852 -1.2139
C -0.8034 -0.0310 -0.2141
Br -0.3382 -2.9665 -0.4213
H -1.9460 0.0600 -2.1516
C -1.1019 -0.3880 -1.6490
H -1.5061 0.6387 0.2709
C 1.1266 1.5327 -0.1358
C 0.6224 0.1457 0.2444
H 2.1569 1.6733 0.1896
C 0.7278 -0.0880 1.7463
H 0.5180 2.3053 0.3378
C -1.3829 -1.3686 -0.5551
H 1.2353 -0.6000 -0.2677

CC(C)[C@H]1C[C@@H]1Br, C6H11Br:

Vibrational wavenumbers, cm⁻¹: 71, 104, 174, 230, 242, 270, 318, 358, 429, 462, 637, 781, 884, 921, 934, 942, 958, 981, 1018, 1065, 1100, 1113, 1160, 1195, 1224, 1235, 1260, 1327, 1352, 1405, 1422, 1432, 1489, 1493, 1498, 1510, 1518, 3012, 3029, 3032, 3102, 3107, 3113, 3115, 3139, 3149, 3197, 3236
Zero-point energy: 4.261 eV
Entropy at 298.15 K (vibrations below 60 cm^-1 counted as 60): 384.1 J/(mol K)
Rotational constants (GHz): 4.157, 0.754, 0.677

18
CC(C)[C@H]1C[C@@H]1Br
H -0.6078 -0.5590 -2.2400
H -1.5616 0.7778 -1.5959
H 0.2828 -2.0050 1.1337
Br 3.0086 1.0271 1.6430
C -0.5789 -0.4292 -0.0841
H -0.4817 2.2747 0.6291
H 1.1537 2.6276 -0.1044
H -1.0768 -2.5282 0.1329
H 1.4099 0.2383 -0.7413
C 0.6388 0.4584 -0.0122
C 0.5035 1.9105 0.3722
H 0.4984 -2.2293 -0.6018
H -1.2696 -0.1104 0.7038
H -2.1703 -0.8779 -1.4878
C 1.1291 0.9299 1.3138
H 0.5949 0.6384 2.2046
C -0.1985 -1.8837 0.1637
C -1.2745 -0.2601 -1.4294

CC(C)[C@H]1C[C@@H]1C#N, C7H11N:

Vibrational wavenumbers, cm⁻¹: 75, 102, 152, 228, 240, 249, 292, 336, 429, 462, 527, 546, 786, 812, 902, 920, 928, 938, 980, 1008, 1034, 1078, 1109, 1148, 1161, 1198, 1224, 1236, 1301, 1350, 1369, 1407, 1424, 1447, 1493, 1499, 1500, 1511, 1520, 2290, 3011, 3031, 3033, 3105, 3109, 3115, 3117, 3151, 3155, 3186, 3248
Zero-point energy: 4.493 eV
Entropy at 298.15 K (vibrations below 60 cm^-1 counted as 60): 382.0 J/(mol K)
Rotational constants (GHz): 4.192, 1.149, 0.986

19
CC(C)[C@H]1C[C@@H]1C#N
C -1.3230 -1.3702 -0.9327
C 0.9223 -0.5020 -1.6617
H -0.7019 1.3063 -0.2623
H -1.9757 -1.5748 -0.0845
N 1.2996 3.4776 1.5297
C 1.0824 2.3442 1.4384
H 0.4616 0.2084 -2.3497
H -1.2530 1.1826 2.1582
C -0.5755 0.4479 1.7530
H 1.8742 -0.0836 -1.3361
C 0.7875 0.9431 1.3124
H 0.4916 -1.4769 0.1957
C -0.2434 0.5015 0.2996
C 0.0003 -0.7665 -0.4781
H -1.1595 -2.3021 -1.4728
H 1.1222 -1.4201 -2.2132
H -1.8443 -0.6828 -1.6007
H 1.6310 0.2876 1.4735
H -0.5964 -0.5203 2.2311

CC(C)[C@H]1C[C@@H]1C(F)(F)F, C7H11F3:

Vibrational wavenumbers, cm⁻¹: 48, 82, 94, 150, 229, 242, 250, 282, 323, 371, 418, 463, 468, 555, 588, 656, 792, 806, 899, 930, 942, 955, 974, 992, 1029, 1077, 1097, 1123, 1161, 1181, 1190, 1198, 1231, 1241, 1297, 1316, 1352, 1403, 1407, 1423, 1465, 1493, 1499, 1509, 1513, 1529, 3010, 3030, 3032, 3103, 3107, 3115, 3117, 3150, 3154, 3186, 3244
Zero-point energy: 4.680 eV
Entropy at 298.15 K (vibrations below 60 cm^-1 counted as 60): 420.0 J/(mol K)
Rotational constants (GHz): 2.530, 0.740, 0.662

21
CC(C)[C@H]1C[C@@H]1C(F)(F)F
H 2.1837 1.4234 0.1309
H 1.3466 -1.7238 1.7141
F 0.7171 2.8499 -2.4075
F -1.2488 2.4451 -1.6333
H -0.0916 0.9772 0.9941
C 0.2591 -1.7439 1.6491
H 0.1970 -1.6871 -0.4886
C 0.0599 2.3208 -1.3655
C 0.2687 0.3005 0.2284
C 1.6445 0.5896 -0.2914
C -1.7459 -1.1653 0.2458
H -0.0707 -2.7791 1.7318
C 0.4383 0.9023 -1.1338
H -2.1105 -2.1906 0.3014
F 0.3183 3.0973 -0.3040
H 0.2382 0.2749 -1.9907
H 2.2517 -0.2452 -0.6090
C -0.2262 -1.1190 0.3470
H -0.1396 -1.1959 2.5044
H -2.1965 -0.6043 1.0663
H -2.0932 -0.7269 -0.6894